## Computed bond dissociation enthalpies (isolated molecules, 298.15 K, from a machine-learned potential, ±0.6 kcal/mol)

### COCC(=NCc1ccncc1)OC

bond: radicals formed | bond dissociation enthalpy (kcal/mol)
C-N: COCC(=[N])OC + [CH2]c1ccncc1 | 69.9
C-O: COCC([O])=NCc1ccncc1 + methyl radical, [CH3] | 74.2
C-O: methoxy radical, C[O] + [CH2]C(=NCc1ccncc1)OC | 77.4
C-H: COCC(=N[CH]c1ccncc1)OC + hydrogen atom, [H] | 81.1
C-O: methyl radical, [CH3] + COC(C[O])=NCc1ccncc1 | 85.3
C-C: [CH2]OC + CO[C]=NCc1ccncc1 | 89.8
C-H: CO[CH]C(=NCc1ccncc1)OC + hydrogen atom, [H] | 90.0
C-C: [CH2]N=C(COC)OC + [c]1ccncc1 | 92.4
C-O: COC[C]=NCc1ccncc1 + methoxy radical, C[O] | 96.6
C-H: [CH2]OCC(=NCc1ccncc1)OC + hydrogen atom, [H] | 97.5
C-H: [CH2]OC(COC)=NCc1ccncc1 + hydrogen atom, [H] | 99.1
C-H: COCC(=NCc1c[c]ncc1)OC + hydrogen atom, [H] | 107.0
C-H: COCC(=NCc1[c]cncc1)OC + hydrogen atom, [H] | 113.7

### COCCC(=NCC(C)C)OC

C-O: COCCC([O])=NCC(C)C + methyl radical, [CH3] | 72.6
C-C: [CH2]N=C(CCOC)OC + isopropyl radical, C[CH]C | 78.3
C-C: [CH2]OC + [CH2]C(=NCC(C)C)OC | 79.9
C-N: COCCC(=[N])OC + [CH2]C(C)C | 81.4
C-O: methyl radical, [CH3] + COC(CC[O])=NCC(C)C | 84.1
C-O: methoxy radical, C[O] + [CH2]CC(=NCC(C)C)OC | 86.6
C-H: COCCC(=N[CH]C(C)C)OC + hydrogen atom, [H] | 88.8
C-C: C[CH]CN=C(CCOC)OC + methyl radical, [CH3] | 89.6
C-H: COC[CH]C(=NCC(C)C)OC + hydrogen atom, [H] | 94.6
C-C: [CH2]COC + CO[C]=NCC(C)C | 94.6
C-O: COCC[C]=NCC(C)C + methoxy radical, C[O] | 95.6
C-H: CO[CH]CC(=NCC(C)C)OC + hydrogen atom, [H] | 95.8
C-H: [CH2]OCCC(=NCC(C)C)OC + hydrogen atom, [H] | 96.9
C-H: COCCC(=NC[C](C)C)OC + hydrogen atom, [H] | 98.0
C-H: [CH2]OC(CCOC)=NCC(C)C + hydrogen atom, [H] | 98.3
C-H: [CH2]C(C)CN=C(CCOC)OC + hydrogen atom, [H] | 102.0

### COCCC(=NCc1ccc(C)cc1)OC

C-N: COCCC(=[N])OC + [CH2]c1ccc(C)cc1 | 68.0
C-O: COCCC([O])=NCc1ccc(C)cc1 + methyl radical, [CH3] | 72.9
C-H: COCCC(=N[CH]c1ccc(C)cc1)OC + hydrogen atom, [H] | 77.8
C-C: [CH2]OC + [CH2]C(=NCc1ccc(C)cc1)OC | 80.7
C-O: methyl radical, [CH3] + COC(CC[O])=NCc1ccc(C)cc1 | 84.2
C-O: methoxy radical, C[O] + [CH2]CC(=NCc1ccc(C)cc1)OC | 86.3
C-H: [CH2]c1ccc(CN=C(CCOC)OC)cc1 + hydrogen atom, [H] | 89.2
C-C: [CH2]N=C(CCOC)OC + Cc1cc[c]cc1 | 92.4
C-H: COC[CH]C(=NCc1ccc(C)cc1)OC + hydrogen atom, [H] | 93.5
C-C: [CH2]COC + CO[C]=NCc1ccc(C)cc1 | 95.3
C-H: CO[CH]CC(=NCc1ccc(C)cc1)OC + hydrogen atom, [H] | 96.1
C-O: COCC[C]=NCc1ccc(C)cc1 + methoxy radical, C[O] | 96.3
C-H: [CH2]OCCC(=NCc1ccc(C)cc1)OC + hydrogen atom, [H] | 96.7
C-H: [CH2]OC(CCOC)=NCc1ccc(C)cc1 + hydrogen atom, [H] | 99.1
C-C: COCCC(=NCc1cc[c]cc1)OC + methyl radical, [CH3] | 103.2
C-H: COCCC(=NCc1c[c]c(C)cc1)OC + hydrogen atom, [H] | 112.1
C-H: COCCC(=NCc1[c]cc(C)cc1)OC + hydrogen atom, [H] | 112.9